## Computed vibrations (gas phase, harmonic)

### N#CO/N=C/c1cccnc1OC(F)(F)F, C8H4F3N3O2

Frequencies (harmonic, cm-1): 23, 36, 61, 70, 98, 128, 129, 178, 203, 277, 323, 338, 375, 433, 464, 486, 496, 544, 554, 612, 628, 631, 661, 734, 776, 820, 828, 865, 908, 962, 977, 989, 1010, 1089, 1112, 1124, 1199, 1237, 1265, 1276, 1287, 1307, 1329, 1375, 1470, 1502, 1619, 1650, 1669, 2301, 3175, 3195, 3210, 3227
Zero-point energy: 76.1 kcal/mol
Entropy at 298.15 K (vibrations below 60 cm^-1 counted as 60): 500.1 J/(mol K)
Rotational constants (GHz): 0.847, 0.278, 0.217

### N#CO/N=C\c1cccnc1OC(F)(F)F, C8H4F3N3O2

Frequencies (harmonic, cm-1): 19, 39, 64, 69, 88, 135, 151, 188, 223, 250, 346, 382, 428, 436, 480, 490, 526, 547, 578, 592, 628, 643, 696, 741, 778, 801, 816, 855, 891, 936, 962, 984, 1007, 1092, 1112, 1136, 1194, 1233, 1266, 1278, 1287, 1300, 1330, 1351, 1466, 1498, 1624, 1645, 1688, 2302, 3191, 3196, 3223, 3252
Zero-point energy: 76.4 kcal/mol
Entropy at 298.15 K (vibrations below 60 cm^-1 counted as 60): 494.9 J/(mol K)
Rotational constants (GHz): 0.991, 0.281, 0.231

### N#CO/N=C\c1ccnn1C(=O)Nc1ccncc1, C11H8N6O2

Frequencies (harmonic, cm-1): 13, 31, 46, 63, 67, 72, 117, 144, 183, 217, 232, 250, 256, 361, 388, 388, 475, 490, 512, 539, 548, 599, 646, 653, 675, 676, 684, 745, 757, 761, 832, 833, 844, 875, 887, 899, 921, 946, 955, 978, 1008, 1008, 1071, 1089, 1100, 1117, 1123, 1211, 1236, 1242, 1250, 1271, 1305, 1312, 1367, 1377, 1405, 1445, 1482, 1532, 1570, 1577, 1638, 1644, 1681, 1801, 2303, 3176, 3180, 3192, 3225, 3262, 3263, 3318, 3558
Zero-point energy: 119.9 kcal/mol
Entropy at 298.15 K (vibrations below 60 cm^-1 counted as 60): 541.5 J/(mol K)
Rotational constants (GHz): 1.254, 0.147, 0.132

### N#CO/N=C/c1nsnc1C/C=N\O, C6H5N5O2S

Frequencies (harmonic, cm-1): 40, 56, 78, 92, 98, 129, 158, 192, 241, 296, 320, 336, 387, 416, 436, 493, 512, 556, 616, 629, 697, 732, 777, 800, 832, 867, 887, 889, 944, 968, 975, 1078, 1102, 1183, 1239, 1294, 1313, 1345, 1362, 1409, 1459, 1474, 1520, 1665, 1700, 2302, 3072, 3139, 3166, 3178, 3814
Zero-point energy: 76.1 kcal/mol
Entropy at 298.15 K (vibrations below 60 cm^-1 counted as 60): 482.5 J/(mol K)
Rotational constants (GHz): 1.191, 0.392, 0.305

### N#CO/N=C\c1nsnc1C/C=N/O, C6H5N5O2S

Frequencies (harmonic, cm-1): 33, 49, 70, 92, 102, 146, 175, 192, 223, 271, 301, 351, 388, 434, 485, 502, 518, 544, 589, 598, 655, 719, 779, 808, 851, 866, 879, 913, 921, 965, 1022, 1092, 1125, 1174, 1238, 1277, 1296, 1331, 1341, 1440, 1454, 1478, 1503, 1690, 1705, 2304, 3059, 3126, 3139, 3192, 3822
Zero-point energy: 76.1 kcal/mol
Entropy at 298.15 K (vibrations below 60 cm^-1 counted as 60): 482.1 J/(mol K)
Rotational constants (GHz): 0.973, 0.455, 0.341

### N#CO/N=C\c1nsnc1C/C=N\O, C6H5N5O2S

Frequencies (harmonic, cm-1): 26, 30, 58, 71, 104, 116, 170, 181, 214, 292, 338, 363, 414, 488, 494, 505, 522, 586, 593, 636, 690, 726, 756, 804, 850, 860, 880, 903, 917, 924, 954, 1048, 1121, 1174, 1239, 1294, 1322, 1338, 1348, 1384, 1451, 1478, 1508, 1700, 1704, 2300, 3091, 3150, 3193, 3204, 3839
Zero-point energy: 76.3 kcal/mol
Entropy at 298.15 K (vibrations below 60 cm^-1 counted as 60): 485.0 J/(mol K)
Rotational constants (GHz): 0.759, 0.496, 0.376